# Reaction enthalpies from bond strengths, computed (gas phase, 298.15 K, bond dissociation enthalpies in kJ/mol, ±2 kJ/mol)

Cc1cc(CN)on1 + hydrogen peroxide (OO) -> NCO + Cc1cc(O)on1
Broken: C-C in Cc1cc(CN)on1 432.2, O-O in hydrogen peroxide (OO) 209.5
Formed: C-O in NCO 386.6, C-O in Cc1cc(O)on1 495.8
ΔH = 641.7 - 882.4 = -240.7 kJ/mol

CC(=O)CC#CCN(C)C + hydrogen fluoride (F) -> CN(C)CF + (2-oxopropyl)acetylene (C#CCC(C)=O)
Broken: C-C in CC(=O)CC#CCN(C)C 487.6, F-H in hydrogen fluoride (F) 570.3
Formed: C-F in CN(C)CF 464.9, C-H in (2-oxopropyl)acetylene (C#CCC(C)=O) 559.2
ΔH = 1057.9 - 1024.1 = 33.8 kJ/mol

C#Cc1nnc(CCO)nc1[N+](=O)[O-] + chlorine (ClCl) -> C#Cc1nnc(CC(O)Cl)nc1[N+](=O)[O-] + hydrogen chloride (Cl)
Broken: C-H in C#Cc1nnc(CCO)nc1[N+](=O)[O-] 397.0, Cl-Cl in chlorine (ClCl) 242.0
Formed: C-Cl in C#Cc1nnc(CC(O)Cl)nc1[N+](=O)[O-] 348.4, H-Cl in hydrogen chloride (Cl) 431.1
ΔH = 639.0 - 779.5 = -140.5 kJ/mol